Bond dissociation enthalpy by substituent (calculated, gas phase, 298.15 K, machine-learned potential, ±2 kJ/mol):

substituent	molecule	product	bond dissociation enthalpy (kJ/mol)
vinyl	C=CC[SiH2]CC=C	[CH2]C=C + C=CC[SiH2]	315
formyl	C=CC[SiH2]CC=O	C=CC[SiH2] + [CH2]C=O	353
silyl	C=CC[SiH2]C[SiH3]	C=CC[SiH2] + [CH2][SiH3]	380
H	C=CC[SiH2]C	C=CC[SiH2] + [CH3]	381
trimethylsilyl	C=CC[SiH2]C[Si](C)(C)C	C=CC[SiH2] + [CH2][Si](C)(C)C	381